Calculated geometry and vibrations (gas phase, Å, at the energy minimum):

CS[C@@]1(Br)C[C@@H](C(C)C)C1, C8H15BrS:

25
CS[C@@]1(Br)C[C@@H](C(C)C)C1 C8H15BrS
C -1.677 1.390 -3.368
S -1.237 2.240 -1.846
C -1.314 0.876 -0.709
Br -3.162 0.203 -0.494
C -0.362 -0.328 -0.880
C -0.126 -0.306 0.649
C 1.288 -0.524 1.148
C 1.381 -0.248 2.643
C 1.757 -1.936 0.820
C -0.698 1.132 0.680
H -2.696 1.013 -3.308
H -1.605 2.120 -4.169
H -0.986 0.573 -3.564
H 0.533 -0.007 -1.416
H -0.769 -1.227 -1.334
H -0.810 -0.996 1.148
H 1.935 0.188 0.622
H 2.404 -0.366 3.001
H 0.749 -0.945 3.197
H 1.054 0.764 2.883
H 1.700 -2.136 -0.250
H 1.133 -2.670 1.333
H 2.788 -2.092 1.138
H 0.101 1.871 0.597
H -1.381 1.411 1.477

Vibrational wavenumbers, cm⁻¹: 50, 65, 79, 128, 160, 169, 202, 230, 231, 264, 277, 307, 359, 366, 412, 475, 484, 590, 717, 745, 828, 880, 911, 932, 964, 972, 979, 986, 1010, 1035, 1054, 1096, 1103, 1166, 1172, 1206, 1233, 1246, 1274, 1284, 1321, 1354, 1359, 1405, 1406, 1422, 1464, 1472, 1488, 1491, 1493, 1499, 1512, 1516, 3003, 3026, 3028, 3045, 3049, 3050, 3062, 3099, 3103, 3109, 3111, 3136, 3139, 3144, 3151
Zero-point energy: 563 kJ/mol
Entropy at 298.15 K (vibrations below 60 cm^-1 counted as 60): 469.6 J/(mol K)
Rotational constants (GHz): 1.188, 0.476, 0.405

CS[C@]1(Br)C[C@H]2[C@H]1[C@H]1CCN[C@H]1N[C@H]2S(C)(=O)=O, C11H19BrN2O2S2:

37
CS[C@]1(Br)C[C@H]2[C@H]1[C@H]1CCN[C@H]1N[C@H]2S(C)(=O)=O C11H19BrN2O2S2
C 2.042 -0.842 4.180
S 1.601 0.444 3.003
C 0.311 -0.390 2.110
Br -1.281 -0.685 3.246
C 0.617 -1.694 1.310
C -0.356 -1.151 0.233
C -0.081 0.253 0.760
C -1.180 1.214 0.408
C -0.887 2.710 0.502
C -1.730 3.273 -0.631
N -1.493 2.296 -1.690
C -1.495 0.966 -1.115
N -0.514 0.156 -1.857
C -0.300 -1.181 -1.296
S 1.274 -1.795 -1.873
C 1.091 -1.846 -3.627
O 1.420 -3.137 -1.388
O 2.268 -0.806 -1.553
H 2.370 -1.740 3.662
H 1.199 -1.066 4.830
H 2.864 -0.451 4.774
H 0.380 -2.642 1.780
H 1.654 -1.673 0.980
H -1.366 -1.435 0.534
H 0.870 0.594 0.335
H -2.074 0.972 0.986
H 0.168 2.904 0.302
H -1.137 3.125 1.475
H -1.414 4.263 -0.955
H -2.783 3.330 -0.324
H -2.114 2.382 -2.480
H -2.457 0.448 -1.208
H 0.363 0.670 -1.838
H -1.039 -1.877 -1.699
H 2.056 -2.168 -4.013
H 0.319 -2.568 -3.879
H 0.838 -0.852 -3.983

Vibrational wavenumbers, cm⁻¹: 41, 53, 61, 75, 78, 99, 116, 126, 166, 175, 179, 203, 223, 243, 252, 272, 290, 319, 329, 349, 415, 419, 453, 485, 508, 521, 561, 574, 614, 646, 659, 720, 741, 774, 793, 841, 860, 872, 905, 929, 957, 966, 975, 979, 981, 988, 1004, 1022, 1037, 1046, 1070, 1100, 1118, 1128, 1147, 1153, 1175, 1190, 1198, 1206, 1221, 1232, 1247, 1250, 1271, 1305, 1309, 1315, 1320, 1350, 1355, 1359, 1363, 1377, 1391, 1404, 1432, 1447, 1454, 1466, 1472, 1482, 1490, 1491, 1496, 1531, 2975, 2985, 3028, 3047, 3050, 3053, 3059, 3064, 3067, 3088, 3098, 3122, 3139, 3151, 3163, 3170, 3183, 3479, 3576
Zero-point energy: 800 kJ/mol
Entropy at 298.15 K (vibrations below 60 cm^-1 counted as 60): 589.6 J/(mol K)
Rotational constants (GHz): 0.361, 0.224, 0.171

CS[C@]1(Br)C[C@H]2[C@@H]1[C@H]1CCN[C@@H]1N[C@@H]2S(C)(=O)=O, C11H19BrN2O2S2:

37
CS[C@]1(Br)C[C@H]2[C@@H]1[C@H]1CCN[C@@H]1N[C@@H]2S(C)(=O)=O C11H19BrN2O2S2
C -1.475 -3.576 0.530
S -1.607 -1.812 0.206
C -0.491 -1.666 -1.187
Br -1.187 -2.693 -2.722
C 1.000 -1.947 -0.868
C 1.254 -0.423 -0.817
C -0.089 -0.214 -1.579
C -0.818 1.064 -1.241
C -2.300 1.287 -1.511
C -2.606 2.525 -0.628
N -1.408 2.717 0.226
C -0.714 1.449 0.226
N 0.656 1.523 0.705
C 1.234 0.190 0.592
S 2.918 0.247 1.190
C 2.751 0.737 2.876
O 3.436 -1.091 1.145
O 3.594 1.297 0.480
H -2.083 -3.769 1.410
H -0.445 -3.859 0.738
H -1.858 -4.143 -0.314
H 1.208 -2.511 0.038
H 1.506 -2.411 -1.710
H 2.132 -0.074 -1.358
H 0.119 -0.249 -2.648
H -0.263 1.855 -1.762
H -2.881 0.424 -1.184
H -2.524 1.463 -2.560
H -3.506 2.356 -0.034
H -2.767 3.417 -1.231
H -1.655 3.010 1.160
H -1.213 0.693 0.848
H 1.180 2.176 0.127
H 0.695 -0.470 1.276
H 2.225 1.685 2.911
H 3.766 0.834 3.254
H 2.216 -0.039 3.416

Vibrational wavenumbers, cm⁻¹: 48, 52, 65, 69, 98, 110, 117, 124, 160, 174, 176, 179, 204, 247, 256, 258, 287, 306, 334, 343, 367, 398, 447, 484, 506, 531, 557, 598, 624, 641, 741, 749, 758, 777, 807, 830, 851, 877, 904, 930, 937, 952, 968, 974, 979, 984, 992, 1007, 1043, 1050, 1067, 1103, 1119, 1130, 1155, 1167, 1179, 1188, 1197, 1213, 1228, 1234, 1249, 1265, 1283, 1293, 1304, 1305, 1346, 1347, 1356, 1361, 1376, 1386, 1391, 1413, 1418, 1437, 1455, 1468, 1470, 1477, 1484, 1491, 1508, 1537, 2980, 2999, 3034, 3049, 3058, 3064, 3066, 3078, 3083, 3084, 3090, 3122, 3143, 3148, 3152, 3169, 3185, 3467, 3553
Zero-point energy: 800 kJ/mol
Entropy at 298.15 K (vibrations below 60 cm^-1 counted as 60): 590.1 J/(mol K)
Rotational constants (GHz): 0.386, 0.210, 0.165

CS[C@]1(Br)N(C)NC[C@]1(C(C)=O)C(C)(C)O, C10H19BrN2O2S:

35
CS[C@]1(Br)N(C)NC[C@]1(C(C)=O)C(C)(C)O C10H19BrN2O2S
C -0.649 0.539 -3.101
S -0.807 1.770 -1.784
C 0.216 1.103 -0.483
Br 0.337 3.030 0.730
N 1.494 0.772 -0.786
C 2.339 1.586 -1.626
N 2.187 0.301 0.372
C 1.128 -0.144 1.306
C -0.223 0.093 0.600
C -1.344 0.666 1.485
C -1.135 0.831 2.965
O -2.431 0.876 0.985
C -0.777 -1.273 0.023
C -1.226 -2.166 1.187
C 0.245 -2.029 -0.814
O -1.885 -1.051 -0.827
H -1.145 -0.385 -2.828
H 0.391 0.366 -3.367
H -1.154 0.999 -3.949
H 1.787 1.900 -2.504
H 3.208 0.998 -1.907
H 2.650 2.479 -1.073
H 2.589 1.150 0.775
H 1.274 -1.193 1.543
H 1.203 0.431 2.224
H -0.380 1.589 3.163
H -0.799 -0.111 3.401
H -2.079 1.127 3.412
H -0.421 -2.381 1.889
H -2.058 -1.718 1.728
H -1.574 -3.109 0.769
H 1.118 -2.318 -0.232
H -0.238 -2.933 -1.182
H 0.579 -1.444 -1.665
H -2.421 -0.350 -0.427

Vibrational wavenumbers, cm⁻¹: 53, 96, 100, 110, 117, 130, 146, 152, 161, 179, 191, 199, 205, 212, 237, 241, 247, 274, 314, 331, 335, 353, 377, 408, 430, 459, 472, 483, 524, 555, 583, 596, 628, 696, 716, 781, 875, 885, 926, 943, 961, 980, 988, 999, 1007, 1023, 1036, 1052, 1086, 1114, 1133, 1149, 1160, 1185, 1209, 1230, 1247, 1276, 1288, 1342, 1373, 1390, 1402, 1405, 1418, 1441, 1448, 1464, 1472, 1481, 1482, 1489, 1496, 1501, 1510, 1514, 1519, 1531, 1543, 1742, 3010, 3043, 3045, 3050, 3059, 3101, 3123, 3124, 3128, 3130, 3134, 3134, 3150, 3165, 3166, 3179, 3182, 3370, 3663
Zero-point energy: 764 kJ/mol
Entropy at 298.15 K (vibrations below 60 cm^-1 counted as 60): 576.9 J/(mol K)
Rotational constants (GHz): 0.493, 0.393, 0.331